Proton affinities of C1CCC2NCNC2C1 (calculated, isolated molecules, 298.15 K, ±0.02 eV)

| ion formed | atom | proton affinity (eV) |
| --- | --- | --- |
| C1CCC2[NH2+]CNC2C1 | N | 9.951 |